**Computed tautomeric equilibria (gas phase, 298.15 K, ±2 kJ/mol)**

{"tautomer_a": "Nc1cccnc1S", "tautomer_b": "Nc1ccc[nH]c1=S", "delta_h_a_to_b_kj_per_mol": -14, "delta_g_a_to_b_kj_per_mol": -12, "b_at_equilibrium": ">99"}
{"tautomer_a": "C=CC(CF)OC(=O)Cc1ccccc1", "tautomer_b": "C=CC(CF)OC(O)=Cc1ccccc1", "delta_h_a_to_b_kj_per_mol": 101, "delta_g_a_to_b_kj_per_mol": 100, "b_at_equilibrium": "<1"}